## Bond lengths and angles, computed (gas phase, atoms numbered as in the SMILES, hydrogens last)

### CC(=O)CC(=O)C[C@@H](O)c1cccs1

bond: length (Å)
- C1-C2: 1.501
- C2=O3: 1.209
- C2-C4: 1.527
- C4-C5: 1.517
- C5=O6: 1.215
- C5-C7: 1.505
- C7-C8: 1.526
- C8-O9: 1.413
- C8-C10: 1.499
- C10:C11: 1.365
- C11:C12: 1.424
- C12:C13: 1.363
- C13:S14: 1.714
- S14:C10: 1.721
- C1-H15: 1.085
- C1-H16: 1.091
- C1-H17: 1.091
- C4-H18: 1.087
- C4-H19: 1.087
- C7-H20: 1.094
- C7-H21: 1.094
- C8-H22: 1.096
- O9-H23: 0.963
- C11-H24: 1.078
- C12-H25: 1.079
- C13-H26: 1.076

angle: value (degrees)
- C1-C2-O3: 123.4
- C1-C2-C4: 116.1
- O3-C2-C4: 120.4
- C2-C4-C5: 106.7
- C4-C5-O6: 120.7
- C4-C5-C7: 116.3
- O6-C5-C7: 123.0
- C5-C7-C8: 113.0
- C7-C8-O9: 110.8
- C7-C8-C10: 111.2
- O9-C8-C10: 107.3
- C8-C10-C11: 127.5
- C8-C10-S14: 121.3
- C11-C10-S14: 111.2

### CC(=O)CC(=O)C[C@@H](O)c1ccncc1

bond: length (Å)
- C1-C2: 1.500
- C2=O3: 1.210
- C2-C4: 1.528
- C4-C5: 1.514
- C5=O6: 1.215
- C5-C7: 1.512
- C7-C8: 1.536
- C8-O9: 1.407
- C8-C10: 1.518
- C10:C11: 1.393
- C11:C12: 1.388
- C12:N13: 1.336
- N13:C14: 1.335
- C14:C15: 1.391
- C15:C10: 1.389
- C1-H16: 1.092
- C1-H17: 1.090
- C1-H18: 1.085
- C4-H19: 1.087
- C4-H20: 1.089
- C7-H21: 1.093
- C7-H22: 1.090
- C8-H23: 1.091
- O9-H24: 0.966
- C11-H25: 1.082
- C12-H26: 1.082
- C14-H27: 1.082
- C15-H28: 1.079

angle: value (degrees)
- C1-C2-O3: 123.3
- C1-C2-C4: 116.3
- O3-C2-C4: 120.4
- C2-C4-C5: 108.8
- C4-C5-O6: 121.1
- C4-C5-C7: 117.3
- O6-C5-C7: 121.7
- C5-C7-C8: 111.6
- C7-C8-O9: 111.3
- C7-C8-C10: 110.2
- O9-C8-C10: 113.1
- C8-C10-C11: 120.5
- C8-C10-C15: 122.0
- C11-C10-C15: 117.4

### CC(=O)C[C@@H](O)C(C)C

bond: length (Å)
- C1-C2: 1.505
- C2=O3: 1.215
- C2-C4: 1.512
- C4-C5: 1.522
- C5-O6: 1.418
- C5-C7: 1.524
- C7-C8: 1.524
- C7-C9: 1.525
- C1-H10: 1.085
- C1-H11: 1.090
- C1-H12: 1.090
- C4-H13: 1.092
- C4-H14: 1.095
- C5-H15: 1.099
- O6-H16: 0.963
- C7-H17: 1.095
- C8-H18: 1.092
- C8-H19: 1.090
- C8-H20: 1.086
- C9-H21: 1.092
- C9-H22: 1.089
- C9-H23: 1.089

angle: value (degrees)
- C1-C2-O3: 121.4
- C1-C2-C4: 116.5
- O3-C2-C4: 122.1
- C2-C4-C5: 113.6
- C4-C5-O6: 109.9
- C4-C5-C7: 112.8
- O6-C5-C7: 107.5
- C5-C7-C8: 110.3
- C5-C7-C9: 111.8
- C8-C7-C9: 110.2